# Bonds broken and formed, computed (gas phase, 298.15 K, bond dissociation enthalpies in kJ/mol, from a machine-learned potential, ±2 kJ/mol)

C=CC(C=O)S(C)=O + CCl -> CC(C=O)S(C)=O + C=CCl; broken C-C in C=CC(C=O)S(C)=O 388.3, C-Cl in CCl 349.7; formed C-C in CC(C=O)S(C)=O 344.5, C-Cl in C=CCl 396.0; ΔH 738.0 - 740.5 = -2.5 kJ/mol

C=CC(C=O)c1ccc(C#N)cc1 + F -> O=CF + C=CCc1ccc(C#N)cc1; broken C-C in C=CC(C=O)c1ccc(C#N)cc1 246.2, F-H in F 570.3; formed C-F in O=CF 504.0, C-H in C=CCc1ccc(C#N)cc1 326.1; ΔH 816.5 - 830.1 = -13.6 kJ/mol